**Calculated deprotonation enthalpies (gas phase, 298.15 K, machine-learned potential, ±0.5 kcal/mol)**

O=Cc1cccc(O)c1

ion formed: atom; deprotonation enthalpy (kcal/mol)
O=Cc1cccc([O-])c1: O; 340.0

OCc1cccc(O)c1

[O-]c1cccc(CO)c1: O; 345.1
[O-]Cc1cccc(O)c1: O; 366.7

Sc1cccc(Br)c1

[S-]c1cccc(Br)c1: S; 333.2